Computed geometry of CCO[C@@H]1C[C@H]1C=O, C6H10O2 (isolated molecules, Å, at the energy minimum)

18
C6H10O2
C 0.0099 1.4069 2.5843
C -0.0759 1.1737 1.0974
O -0.5540 -0.1477 0.8826
C -0.6620 -0.4469 -0.4604
C -0.5671 -1.8598 -0.8441
C 0.5959 -0.9379 -1.1826
C 0.7573 -0.5140 -2.5806
O -0.1597 -0.4602 -3.3724
H -0.9700 1.2990 3.0442
H 0.6872 0.6883 3.0413
H 0.3806 2.4106 2.7854
H 0.9049 1.2844 0.6236
H -0.7578 1.8881 0.6251
H -1.3009 0.2050 -1.0477
H -0.3903 -2.5687 -0.0506
H -1.1570 -2.1903 -1.6853
H 1.4849 -1.0161 -0.5746
H 1.7741 -0.2145 -2.8856

Rotational constants (GHz): 5.044, 1.011, 0.928